Reaction thermochemistry, computed (isolated molecules, 298.15 K, machine-learned potential, ±0.8 kcal/mol)

{"reaction": "CS(=O)(=O)c1cnc(CO)c([N+](=O)[O-])n1 + O ⇌ CS(=O)(=O)c1cnc(CO)cn1 + O[N+](=O)[O-]", "heat_of_reaction_kcal_per_mol": 23.4, "delta_g_kcal_per_mol": 21.6}
{"reaction": "CS(=O)(=O)c1ncc(CO)nc1[N+](=O)[O-] + O ⇌ CS(=O)(=O)c1cnc(CO)cn1 + O[N+](=O)[O-]", "heat_of_reaction_kcal_per_mol": 19.0, "delta_g_kcal_per_mol": 17.6}